## Isomers, calculated (isolated molecules, 298.15 K)

### C7H11FO2 (±0.5 kcal/mol)

isomer: enthalpy above the lowest of these (kcal/mol)
- C=CCCOC(=O)CCF: 11.5
- C=C(C)COC(=O)CCF: 9.1
- O=C(CC1CC1)OCCF: 18.5
- C=C(C)CC(=O)OCCF: 9.5
- C=C(C)C[C@H](CF)C(=O)O: 0.0

### C11H11ClO (±0.2 kcal/mol)

- CC(=O)c1cccc(/C=C\CCl)c1: 0.8
- CC(=O)c1cccc(/C=C/CCl)c1: 0.0

### C10H12S (±0.2 kcal/mol)

- C/C(S)=C/c1ccc(C)cc1: 0.0
- C/C(S)=C\c1ccc(C)cc1: 2.4

### C5H6F3NO2S (±0.5 kcal/mol)

- CS(=O)(=O)/N=C/C=C/C(F)(F)F: 30.4
- CS[C@](O)(C#N)COC(F)(F)F: 18.5
- CS(=O)(=O)/C=C/C=N/C(F)(F)F: 33.7
- CC(=O)NCC(=S)OC(F)(F)F: 2.5
- C[S@](=O)[C@](O)(C#N)CC(F)(F)F: 28.6
- CC(=O)NC(=S)COC(F)(F)F: 0.0

### C8H16O3Si (±0.5 kcal/mol)

- COC(=O)/C=C(\O)C[Si](C)(C)C: 1.0
- C[Si](C)(C)C[C@H](C=O)CC(=O)O: 0.0

### C9H10O2 (±0.2 kcal/mol)

- CC#C[C@H](C=O)/C=C/[C@@H]1CO1: 0.0
- CC#C[C@H](C=O)/C=C\[C@@H]1CO1: 1.3
- CC#C[C@H](C=O)/C=C\[C@H]1CO1: 1.3
- CC#C[C@H](C=O)/C=C/[C@H]1CO1: 0.0